Heats of reaction, computed (gas phase, 298.15 K, ±0.6 kcal/mol)

reaction                                                                                             type                                             heat of reaction (kcal/mol)
COC(=S)CC(N)=O + C (methane) ⇌ CCC(N)=O + COC=S                                                      exchange of groups with methane                  7.6
COC(=S)CC(N)=O + C (methane) ⇌ CC(N)=O (acetamide) + COC(C)=S                                        exchange of groups with methane                  1.5
COC(=S)CC1CCC1 + ClCl (chlorine) ⇌ COC(=S)C(Cl)C1CCC1 + Cl (hydrogen chloride)                       chlorination of a saturated carbon               -28.3
COC(=S)CC1CCC1 + C (methane) ⇌ CCC1CCC1 (ethylcyclobutane) + COC=S                                   exchange of groups with methane                  9.0
COC(=S)CCCO ⇌ COC(=S)CCC=O + [H][H] (hydrogen)                                                       loss of hydrogen from the alcohol                17.7
COC(=S)CCCO + ClCl (chlorine) ⇌ COC(=S)C(Cl)CCO + Cl (hydrogen chloride)                             chlorination of a saturated carbon               -27.2
COC(=S)CCN + C (methane) ⇌ CCN (ethylamine) + COC(C)=S                                               exchange of groups with methane                  3.2
COC(=S)CCN + C (methane) ⇌ CCCN + COC=S                                                              exchange of groups with methane                  9.4
COC(=S)CCl + ClCl (chlorine) ⇌ S=C(CCl)OCCl + Cl (hydrogen chloride)                                 chlorination of a saturated carbon               -27.0
COC(=S)CCl + ClCl (chlorine) ⇌ COC(=S)C(Cl)Cl + Cl (hydrogen chloride)                               chlorination of a saturated carbon               -24.7
COC(=S)COC(C)=O + ClCl (chlorine) ⇌ COC(=S)C(Cl)OC(C)=O + Cl (hydrogen chloride)                     chlorination of a saturated carbon               -25.7
COC(=S)COC(C)=O + O (water) ⇌ CC(=O)O (acetic acid) + COC(=S)CO                                      hydrolysis of the C(=O)-O bond                   0.8
COC(=S)COC(F)(F)F + ClCl (chlorine) ⇌ COC(=S)C(Cl)OC(F)(F)F + Cl (hydrogen chloride)                 chlorination of a saturated carbon               -24.9
COC(=S)COC(F)(F)F + C (methane) ⇌ CCOC(F)(F)F + COC=S                                                exchange of groups with methane                  2.8
COC(=S)CS + ClCl (chlorine) ⇌ COC(=S)C(S)Cl + Cl (hydrogen chloride)                                 chlorination of a saturated carbon               -24.6
COC(=S)CS + ClCl (chlorine) ⇌ S=C(CS)OCCl + Cl (hydrogen chloride)                                   chlorination of a saturated carbon               -27.1
COC(=S)Cc1ccc(Cl)cc1 + O[N+](=O)[O-] (nitric acid) ⇌ COC(=S)Cc1ccc(Cl)c([N+](=O)[O-])c1 + O (water)  nitration of the aromatic ring with nitric acid  -23.4
COC(=S)Cc1ccc(Cl)cc1 + O[N+](=O)[O-] (nitric acid) ⇌ COC(=S)Cc1ccc(Cl)cc1[N+](=O)[O-] + O (water)    nitration of the aromatic ring with nitric acid  -26.7
COC(=S)Cc1ccc(OC)cc1 + O[N+](=O)[O-] (nitric acid) ⇌ COC(=S)Cc1ccc(OC)cc1[N+](=O)[O-] + O (water)    nitration of the aromatic ring with nitric acid  -28.4
COC(=S)Cc1ccc(OC)cc1 + ClCl (chlorine) ⇌ COC(=S)C(Cl)c1ccc(OC)cc1 + Cl (hydrogen chloride)           chlorination of a saturated carbon               -26.4
COC(=S)Cc1ccccc1 + ClCl (chlorine) ⇌ COC(=S)Cc1ccccc1Cl + Cl (hydrogen chloride)                     chlorination of the aromatic ring                -29.0
COC(=S)Cc1ccccc1 + C (methane) ⇌ COC(C)=S + Cc1ccccc1 (toluene)                                      exchange of groups with methane                  2.1
COC(=S)Cc1ccncc1 + ClCl (chlorine) ⇌ COC(=S)Cc1ccnc(Cl)c1 + Cl (hydrogen chloride)                   chlorination of the aromatic ring                -30.9
COC(=S)Cc1ccncc1 + C (methane) ⇌ CCc1ccncc1 + COC=S                                                  exchange of groups with methane                  7.7